## Enthalpies of isomers, computed (gas phase, 298.15 K)

### C6H10N2O2 (±0.2 kcal/mol)

isomer	relative enthalpy (kcal/mol)
CC(=O)NC/C=N/CC=O	0.0
CC(=O)NC/C=N\CC=O	3.3

### C7H11FO3 (±0.2 kcal/mol)

isomer	relative enthalpy (kcal/mol)
O=C(/C=C/[C@H](O)CCO)CF	0.0
O=C(/C=C\[C@H](O)CCO)CF	0.8

### C12H12O2S (±0.2 kcal/mol)

isomer	relative enthalpy (kcal/mol)
C=C[C@H](Oc1ccccc1)S/C=C/C=O	0.0
C=C[C@H](Oc1ccccc1)S/C=C\C=O	0.5

### C10H10FNO3 (±0.7 kcal/mol)

isomer	relative enthalpy (kcal/mol)
O=C(O)CNC(=O)Cc1ccc(F)cc1	0.0
CC(=O)NCOC(=O)c1cccc(F)c1	3.2
CC(=O)Nc1cccc(C(=O)OCF)c1	3.7
COC(=O)c1cccc(NC(=O)CF)c1	8.9
CC(=O)Oc1cccc(NC(=O)CF)c1	9.6
NC(=O)CC(=O)[C@H](O)c1ccc(F)cc1	12.2
O=C(CCF)OC(=O)Cc1ccncc1	18.8
COC(=O)[C@H](Cc1ccc(F)cc1)N=O	73.5